**Tautomeric equilibria (computed, isolated molecules, 298.15 K, ±0.016 eV)**

tautomer A,tautomer B,ΔH (A to B) (eV),ΔG (A to B) (eV)
N#CCC(O)C(O)C=[N+]([O-])O,N#CCC(O)C(O)C[N+](=O)[O-],-0.563,-0.583
CC(C)CC(CN)N=O,CC(C)CC(CN)=NO,-0.779,-0.757
S=c1cc[nH]c(=S)[nH]1,Sc1ccnc(S)n1,0.234,0.211
S=C1CC=NC(=S)N1,Sc1ccnc(S)n1,-0.595,-0.585
S=c1nc(S)cc[nH]1,Sc1ccnc(S)n1,-0.237,-0.245
S=C1CC=NC(S)=N1,Sc1ccnc(S)n1,-1.087,-1.081